## Computed reaction thermochemistry (isolated molecules, 298.15 K, ±3 kJ/mol)

reaction	type	reaction enthalpy (kJ/mol)
CC(=O)OCCO + ClCl -> CC(=O)OC(Cl)CO + Cl	chlorination of a saturated carbon	-126
CC(=O)OCCO -> C=COC(C)=O + O	loss of water	38
CC(=O)OCCO -> CC(=O)OCC=O + [H][H]	loss of hydrogen from the alcohol	84
CC(=O)OCCO + C -> CCOC(C)=O + CO	exchange of groups with methane	24
O=C1OCCC1CCO -> C=CC1CCOC1=O + O	loss of water	45
O=C1OCCC1CCO -> O=CCC1CCOC1=O + [H][H]	loss of hydrogen from the alcohol	72
O=C1OCCC1CCO + ClCl -> O=C1OCCC1(Cl)CCO + Cl	chlorination of a saturated carbon	-120
O=C1OCCC1CCO + C -> CC1CCOC1=O + CCO	exchange of groups with methane	17
CS(=O)(=O)c1cccc([N+](=O)[O-])n1 + ClCl -> CS(=O)(=O)c1nc([N+](=O)[O-])ccc1Cl + Cl	chlorination of the aromatic ring	-100
CS(=O)(=O)c1cccc([N+](=O)[O-])n1 + O[N+](=O)[O-] -> CS(=O)(=O)c1nc([N+](=O)[O-])ccc1[N+](=O)[O-] + O	nitration of the aromatic ring with nitric acid	-70
CS(=O)(=O)c1cccc([N+](=O)[O-])n1 + ClCl -> CS(=O)(=O)c1cc(Cl)cc([N+](=O)[O-])n1 + Cl	chlorination of the aromatic ring	-113
CS(=O)(=O)c1cccc([N+](=O)[O-])n1 + ClCl -> O=[N+]([O-])c1cccc(S(=O)(=O)CCl)n1 + Cl	chlorination of a saturated carbon	-95
CC(=O)N(C)c1nnns1 + ClCl -> CN(C(=O)CCl)c1nnns1 + Cl	chlorination of a saturated carbon	-95
CC(=O)N(C)c1nnns1 + ClCl -> CC(=O)N(CCl)c1nnns1 + Cl	chlorination of a saturated carbon	-116
CC(=O)N(C)c1nnns1 + C -> CC + CN(C=O)c1nnns1	exchange of groups with methane	33
CC(=O)N(C)c1nnns1 + O -> CC(=O)O + CNc1nnns1	hydrolysis of the C(=O)-N bond	11
C=CC(=O)Cc1ccc(Cl)cc1 + O -> CC(O)C(=O)Cc1ccc(Cl)cc1	addition of water to the C=C bond	-54
C=CC(=O)Cc1ccc(Cl)cc1 + C -> C=CC(C)=O + Cc1ccc(Cl)cc1	exchange of groups with methane	6
C=CC(=O)Cc1ccc(Cl)cc1 + C=CC=C -> O=C(Cc1ccc(Cl)cc1)C1CC=CCC1	Diels-Alder reaction with 1,3-butadiene	-164
C=CC(=O)Cc1ccc(Cl)cc1 + Br -> O=C(CCBr)Cc1ccc(Cl)cc1	addition of hydrogen bromide to the C=C bond	-70
CNC(=O)C[Si](C)(C)C + ClCl -> CNC(=O)C(Cl)[Si](C)(C)C + Cl	chlorination of a saturated carbon	-119
CNC(=O)C[Si](C)(C)C + C -> CC[Si](C)(C)C + CNC=O	exchange of groups with methane	52
CNC(=O)C[Si](C)(C)C + C -> CNC(C)=O + C[Si](C)(C)C	exchange of groups with methane	14
CNC(=O)C[Si](C)(C)C + ClCl -> C[Si](C)(C)CC(=O)NCCl + Cl	chlorination of a saturated carbon	-129
CCCSCOC(C)=O + OO -> CCCS(=O)COC(C)=O + O	oxidation of the sulfur atom with hydrogen peroxide	-203
CCCSCOC(C)=O + ClCl -> CCC(Cl)SCOC(C)=O + Cl	chlorination of a saturated carbon	-120
CCCSCOC(C)=O + C -> CC + CCSCOC(C)=O	exchange of groups with methane	17
CCCSCOC(C)=O + O -> CC(=O)O + CCCSCO	hydrolysis of the C(=O)-O bond	10
N#Cc1ccc(C[N+](=O)[O-])cc1 + O[N+](=O)[O-] -> N#Cc1ccc(C[N+](=O)[O-])c([N+](=O)[O-])c1 + O	nitration of the aromatic ring with nitric acid	-102
N#Cc1ccc(C[N+](=O)[O-])cc1 + 3 [H][H] -> N#Cc1ccc(CN)cc1 + 2 O	reduction of the nitro group with hydrogen	-441
N#Cc1ccc(C[N+](=O)[O-])cc1 + O[N+](=O)[O-] -> N#Cc1ccc(C[N+](=O)[O-])cc1[N+](=O)[O-] + O	nitration of the aromatic ring with nitric acid	-92
N#Cc1ccc(C[N+](=O)[O-])cc1 + C -> C[N+](=O)[O-] + Cc1ccc(C#N)cc1	exchange of groups with methane	5
CCOc1cc(O)c(Br)c(P(C)C)c1 + O[N+](=O)[O-] -> CCOc1cc(P(C)C)c(Br)c(O)c1[N+](=O)[O-] + O	nitration of the aromatic ring with nitric acid	-92
CCOc1cc(O)c(Br)c(P(C)C)c1 + C -> CC + COc1cc(O)c(Br)c(P(C)C)c1	exchange of groups with methane	27
CCOc1cc(O)c(Br)c(P(C)C)c1 + ClCl -> CCOc1cc(O)c(Br)c(P(C)C)c1Cl + Cl	chlorination of the aromatic ring	-90
CCOc1cc(O)c(Br)c(P(C)C)c1 + Cl -> CCOc1cc(O)c(Cl)c(P(C)C)c1 + Br	exchange of bromine for chlorine	6
NCNc1cccc(C2CC2)c1 + [H][H] -> CC(C)c1cccc(NCN)c1	opening of the three-membered ring with hydrogen	-153
NCNc1cccc(C2CC2)c1 + ClCl -> NC(Cl)Nc1cccc(C2CC2)c1 + Cl	chlorination of a saturated carbon	-145
NCNc1cccc(C2CC2)c1 + O[N+](=O)[O-] -> NCNc1cccc(C2CC2)c1[N+](=O)[O-] + O	nitration of the aromatic ring with nitric acid	-121
NCNc1cccc(C2CC2)c1 + ClCl -> NCNc1cccc(C2CC2Cl)c1 + Cl	chlorination of a saturated carbon	-116
COc1ccc(C(O)CC=O)cc1 + C#N -> COc1ccc(C(O)CC(O)C#N)cc1	addition of hydrogen cyanide to the carbonyl group	-64
COc1ccc(C(O)CC=O)cc1 + O[N+](=O)[O-] -> COc1ccc(C(O)CC=O)cc1[N+](=O)[O-] + O	nitration of the aromatic ring with nitric acid	-105
COc1ccc(C(O)CC=O)cc1 + OO -> COc1ccc(C(O)CC(=O)O)cc1 + O	oxidation of the C(=O)-H group with hydrogen peroxide	-372
COc1ccc(C(O)CC=O)cc1 + ClCl -> COc1ccc(C(O)(Cl)CC=O)cc1 + Cl	chlorination of a saturated carbon	-138
CC(C)c1nc2ccc(Br)cc2[nH]1 + C -> CCC + Cc1nc2ccc(Br)cc2[nH]1	exchange of groups with methane	16
CC(C)c1nc2ccc(Br)cc2[nH]1 + C -> CC + CCc1nc2ccc(Br)cc2[nH]1	exchange of groups with methane	18
CC(C)c1nc2ccc(Br)cc2[nH]1 + ClCl -> CC(C)(Cl)c1nc2ccc(Br)cc2[nH]1 + Cl	chlorination of a saturated carbon	-135
CC(C)c1nc2ccc(Br)cc2[nH]1 + O[N+](=O)[O-] -> CC(C)c1nc2cc([N+](=O)[O-])c(Br)cc2[nH]1 + O	nitration of the aromatic ring with nitric acid	-96